# Reaction energies, computed (gas phase, 298.15 K, machine-learned potential, ±3 kJ/mol)

reaction	type	reaction enthalpy (kJ/mol)	ΔG (kJ/mol)
CC(=O)CNC1NCCCN1 + CO ⇌ COC(C)(O)CNC1NCCCN1	addition of methanol to the carbonyl group	-38.0	17.4
CC(=O)CNC1NCCCN1 + C ⇌ CC=O + CCNC1NCCCN1	exchange of groups with methane	44.5	33.1
CC(=O)CNC1NCCCN1 + NO ⇌ CC(CNC1NCCCN1)=NO + O	oxime formation	-38.7	-34.8